# Calculated enthalpies of isomers (isolated molecules, 298.15 K, machine-learned potential, ±0.009 eV)

## C7H10F2

| isomer | ΔH relative to the lowest isomer listed (eV) |
| --- | --- |
| FC[C@H]1CCC=C[C@@H]1F | 0.000 |
| FC[C@H]1CCC=C[C@H]1F | 0.020 |

## C11H10N2O2

| isomer | ΔH relative to the lowest isomer listed (eV) |
| --- | --- |
| N#CCC(=O)/C=C/[C@H](O)c1ccncc1 | 0.000 |
| N#CCC(=O)/C=C\[C@H](O)c1ccncc1 | 0.029 |

## C11H18O

| isomer | ΔH relative to the lowest isomer listed (eV) |
| --- | --- |
| C1CC[C@H]2O[C@@H]3CC[C@H]3C[C@H]2C1 | 0.495 |
| C1CC[C@H]2O[C@H]3CC[C@@H]3C[C@@H]2C1 | 0.320 |
| C1CC[C@H]2O[C@H]3CC[C@@H]3C[C@H]2C1 | 0.407 |
| C1CC[C@H]2O[C@H]3CC[C@H]3C[C@@H]2C1 | 0.000 |

## C6H8O2

| isomer | ΔH relative to the lowest isomer listed (eV) |
| --- | --- |
| C#CC[C@H]1O[C@H]1OC | 0.000 |
| C#CC[C@H]1O[C@@H]1OC | 0.003 |